Conformers of O=C(O)C[C@H]1NC(=O)NC1=O (computed, isolated molecules, atoms numbered as in the SMILES, hydrogens last, ±0.4 kJ/mol)

conformer	shape	ΔE (kJ/mol)
1	O1-C2-O3-H12 0°; O1-C2-C4-C5 -2°; C2-C4-C5-N6 66°	0.0
2	O1-C2-O3-H12 -1°; O1-C2-C4-C5 -16°; C2-C4-C5-N6 -58°	9.4
3	O1-C2-O3-H12 -1°; O1-C2-C4-C5 126°; C2-C4-C5-N6 -41°	12.9
4	O1-C2-O3-H12 1°; O1-C2-C4-C5 -37°; C2-C4-C5-N6 169°	13.6
5	O1-C2-O3-H12 -3°; O1-C2-C4-C5 137°; C2-C4-C5-N6 180°	16.7

17
O=C(O)C[C@H]1NC(=O)NC1=O conformer 1, 0.0 kJ/mol
O -1.450 -0.028 -2.114
C -1.223 0.997 -1.521
O -1.512 2.209 -2.017
C -0.585 1.082 -0.164
C -0.307 -0.303 0.385
N 0.680 -1.043 -0.369
C 1.662 -1.567 0.425
O 2.547 -2.326 0.128
N 1.451 -1.017 1.701
C 0.330 -0.235 1.770
O -0.078 0.387 2.719
H -1.906 2.068 -2.887
H -1.244 1.628 0.512
H 0.337 1.659 -0.251
H -1.244 -0.857 0.469
H 0.462 -1.471 -1.252
H 2.080 -1.182 2.467

17
O=C(O)C[C@H]1NC(=O)NC1=O conformer 2, 9.4 kJ/mol
O -1.116 -0.912 -1.231
C -1.703 -0.551 -0.247
O -2.944 -0.966 0.067
C -1.180 0.428 0.770
C 0.319 0.636 0.661
N 1.108 -0.568 0.812
C 2.038 -0.709 -0.188
O 2.909 -1.535 -0.276
N 1.780 0.315 -1.103
C 0.739 1.121 -0.727
O 0.260 2.045 -1.331
H -3.224 -1.556 -0.645
H -1.683 1.381 0.596
H -1.459 0.094 1.768
H 0.617 1.408 1.375
H 1.308 -0.988 1.701
H 2.229 0.355 -2.001

17
O=C(O)C[C@H]1NC(=O)NC1=O conformer 3, 12.9 kJ/mol
O -0.120 0.188 -2.974
C 0.318 0.371 -1.871
O 1.394 -0.279 -1.387
C -0.248 1.336 -0.863
C -0.567 0.667 0.470
N -1.173 -0.642 0.355
C -0.546 -1.584 1.129
O -0.871 -2.727 1.319
N 0.580 -0.950 1.666
C 0.685 0.364 1.296
O 1.560 1.142 1.573
H 1.682 -0.890 -2.078
H -1.141 1.775 -1.300
H 0.480 2.127 -0.675
H -1.179 1.350 1.065
H -2.121 -0.801 0.070
H 1.267 -1.446 2.204

17
O=C(O)C[C@H]1NC(=O)NC1=O conformer 4, 13.6 kJ/mol
O 1.254 -1.854 -1.675
C 1.195 -1.836 -0.474
O 2.107 -2.417 0.320
C 0.070 -1.216 0.316
C -0.421 0.053 -0.363
N -1.663 0.569 0.178
C -1.590 1.912 0.458
O -2.481 2.655 0.775
N -0.241 2.257 0.319
C 0.539 1.212 -0.105
O 1.737 1.190 -0.224
H 2.774 -2.801 -0.264
H -0.739 -1.948 0.344
H 0.382 -1.023 1.339
H -0.475 -0.115 -1.441
H -2.560 0.202 -0.087
H 0.112 3.160 0.584